Relaxed molecules, computed positions (bohr). Atoms in the order of the SMILES, hydrogens last

**NCC1=CCCC1**

{"atoms": ["N", "C", "C", "C", "C", "C", "C", "H", "H", "H", "H", "H", "H", "H", "H", "H", "H", "H"],
 "positions": [[-3.215, -3.077, 3.056], [-3.229, -1.357, 0.908], [-0.752, -0.222, 0.136], [1.515, -0.577, 1.189], [3.528, 1.006, -0.052], [2.247, 1.853, -2.524], [-0.603, 1.664, -1.998], [-2.041, -4.545, 2.706], [-2.518, -2.184, 4.598], [-4.035, -2.358, -0.709], [-4.556, 0.173, 1.318], [1.877, -1.775, 2.803], [4.01, 2.621, 1.145], [5.278, -0.03, -0.388], [2.831, 3.729, -3.13], [2.742, 0.529, -4.022], [-1.394, 3.476, -1.388], [-1.68, 1.073, -3.654]]}

**N#Cc1ccc(CC(=O)C(=O)CCl)cc1**

{"atoms": ["N", "C", "C", "C", "C", "C", "C", "C", "O", "C", "O", "C", "Cl", "C", "C", "H", "H", "H", "H", "H", "H", "H", "H"],
 "positions": [[4.68, -1.568, 8.581], [3.753, -0.811, 6.749], [2.609, 0.13, 4.478], [4.079, 0.484, 2.315], [2.964, 1.402, 0.132], [0.393, 1.984, 0.078], [-0.799, 2.887, -2.352], [-1.246, 0.623, -4.024], [-0.094, 0.174, -5.943], [-3.353, -1.191, -3.194], [-5.183, -0.396, -2.087], [-3.005, -3.928, -3.897], [-0.46, -5.081, -2.015], [-1.062, 1.609, 2.241], [0.035, 0.691, 4.44], [6.07, 0.041, 2.361], [4.093, 1.665, -1.552], [-2.602, 3.798, -1.96], [0.44, 4.18, -3.358], [-2.464, -4.13, -5.865], [-4.694, -4.994, -3.446], [-3.064, 2.023, 2.197], [-1.088, 0.407, 6.12]]}

**C=CC[C@@H]1CC[C@@H](c2cccs2)C1**

{"atoms": ["C", "C", "C", "C", "C", "C", "C", "C", "C", "C", "C", "S", "C", "H", "H", "H", "H", "H", "H", "H", "H", "H", "H", "H", "H", "H", "H", "H", "H"],
 "positions": [[0.154, 1.384, 7.729], [-0.707, -0.471, 6.26], [0.921, -2.171, 4.692], [0.378, -1.94, 1.874], [1.979, -3.665, 0.207], [1.501, -2.633, -2.442], [1.331, 0.276, -2.105], [-0.654, 1.474, -3.724], [-0.335, 3.185, -5.634], [-2.645, 3.935, -6.793], [-4.692, 2.785, -5.733], [-3.82, 0.783, -3.338], [0.934, 0.679, 0.776], [-1.113, 2.569, 8.805], [2.16, 1.754, 7.896], [-2.731, -0.784, 6.134], [0.62, -4.133, 5.269], [2.91, -1.732, 5.038], [-1.617, -2.391, 1.539], [1.492, -5.657, 0.396], [3.969, -3.446, 0.724], [-0.304, -3.347, -3.139], [2.942, -3.168, -3.812], [3.119, 1.134, -2.67], [1.503, 3.877, -6.189], [-2.776, 5.264, -8.333], [-6.654, 2.997, -6.226], [2.677, 1.393, 1.622], [-0.542, 2.053, 1.174]]}